Enthalpies of isomers, computed (gas phase, 298.15 K, machine-learned potential, ±1.3 kJ/mol)

C12H22N6O2S:

| isomer | enthalpy above the lowest of these (kJ/mol) |
| --- | --- |
| NCc1nnc(NS(=O)(=O)[C@@H]2NCC[C@H]3CCCC[C@@H]32)[nH]1 | 0 |
| NCc1nnc(NS(=O)(=O)[C@@H]2NCC[C@@H]3CCCC[C@H]32)[nH]1 | 1 |
| NCc1nnc(NS(=O)(=O)[C@@H]2NCC[C@H]3CCCC[C@H]32)[nH]1 | 5 |
| NCc1nnc(NS(=O)(=O)[C@@H]2NCC[C@@H]3CCCC[C@@H]32)[nH]1 | 20 |

C7H12OS:

| isomer | enthalpy above the lowest of these (kJ/mol) |
| --- | --- |
| C=CCC[C@@H](S)CC=O | 0 |
| C=CC[C@@H](CC=O)SC | 9 |
| C=CC[C@@H](C=O)CSC | 13 |
| O=C[C@@H](S)CC1CCC1 | 16 |
| CSC[C@@H](C=O)C1CC1 | 37 |
| C#CCCCC[S@@](C)=O | 146 |

C9H11N7O6:

| isomer | enthalpy above the lowest of these (kJ/mol) |
| --- | --- |
| COC(=O)[C@@H]([C@@H](O)CO)N(C(=O)c1nn[nH]n1)c1cnon1 | 0 |
| COC(=O)[C@@H]([C@H](O)CO)N(C(=O)c1nn[nH]n1)c1cnon1 | 1 |

C8H12O3:

| isomer | enthalpy above the lowest of these (kJ/mol) |
| --- | --- |
| COC(=O)C/C=C\CC(C)=O | 0 |
| COC(=O)C/C=C/CC(C)=O | 0 |

C8H10N2O:

| isomer | enthalpy above the lowest of these (kJ/mol) |
| --- | --- |
| NC[C@@H]1O[C@H]1c1ccncc1 | 0 |
| NC[C@@H]1O[C@@H]1c1ccncc1 | 6 |

C6H15N3:

| isomer | enthalpy above the lowest of these (kJ/mol) |
| --- | --- |
| NC[C@@H]1CCC[C@H](N)N1 | 0 |
| CCN1CNC[C@@H](N)C1 | 57 |
| CN(C)C/N=C/CCN | 119 |
| CN(C)[C@@H]1CCN(N)C1 | 170 |